# Computed deprotonation enthalpies of C=Cc1cc(NC(C)=O)nc(C)n1 (isolated molecules, 298.15 K, ±0.02 eV)

| ion formed | atom | deprotonation enthalpy (eV) |
| --- | --- | --- |
| C=Cc1cc([N-]C(C)=O)nc(C)n1 | N | 14.917 |
| C=Cc1cc(NC([CH2-])=O)nc(C)n1 | C | 15.529 |